Conformers (calculated, isolated molecules, atoms numbered as in the SMILES, hydrogens last, from a machine-learned potential, ±0.4 kJ/mol)

C=C[C@@H](O)[Si](C)(C)C:

conformer: shape | energy above the lowest (kJ/mol)
1: C1-C2-C3-O4 -14°; C2-C3-O4-H13 -51°; C2-C3-Si5-C6 57° | 0.00
2: C1-C2-C3-O4 133°; C2-C3-O4-H13 -55°; C2-C3-Si5-C6 -176° | 3.12
3: C1-C2-C3-O4 -8°; C2-C3-O4-H13 64°; C2-C3-Si5-C6 170° | 6.46

C=CO[C@@H](/C=C\[N+](=O)[O-])CC(=O)O:

1: C1-C2-O3-C4 -2°; C2-O3-C4-C5 76°; O3-C4-C5-C6 -162°; C5-C6-N7-O8 -10°; O3-C4-C10-C11 69° | 0.00
2: C1-C2-O3-C4 0°; C2-O3-C4-C5 156°; O3-C4-C5-C6 -157°; C5-C6-N7-O8 -8°; O3-C4-C10-C11 -63° | 1.96
3: C1-C2-O3-C4 0°; C2-O3-C4-C5 161°; O3-C4-C5-C6 -150°; C5-C6-N7-O8 174°; O3-C4-C10-C11 171° | 5.32
4: C1-C2-O3-C4 157°; C2-O3-C4-C5 160°; O3-C4-C5-C6 -156°; C5-C6-N7-O8 -10°; O3-C4-C10-C11 -61° | 6.94
5: C1-C2-O3-C4 -161°; C2-O3-C4-C5 76°; O3-C4-C5-C6 -156°; C5-C6-N7-O8 -13°; O3-C4-C10-C11 58° | 8.76

CC(=O)Nc1cnccc1[C@@H](O)c1nnsn1:

1: C1-C2-N4-C5 171°; C2-N4-C5-C6 -114°; C9-C10-C11-O12 89°; C10-C11-O12-H26 57°; C10-C11-C13-N14 53°; hydrogen bond O12-H···O3 1.83 Å | 0.00
2: C1-C2-N4-C5 177°; C2-N4-C5-C6 35°; C9-C10-C11-O12 125°; C10-C11-O12-H26 162°; C10-C11-C13-N14 58°; hydrogen bond N4-H···O12 2.09 Å | 5.53
3: C1-C2-N4-C5 -20°; C2-N4-C5-C6 74°; C9-C10-C11-O12 115°; C10-C11-O12-H26 157°; C10-C11-C13-N14 39°; hydrogen bond O12-H···N17 2.21 Å | 5.75
4: C1-C2-N4-C5 175°; C2-N4-C5-C6 28°; C9-C10-C11-O12 131°; C10-C11-O12-H26 -58°; C10-C11-C13-N14 83°; hydrogen bond N4-H···O12 2.08 Å | 6.38
5: C1-C2-N4-C5 -179°; C2-N4-C5-C6 37°; C9-C10-C11-O12 -22°; C10-C11-O12-H26 94°; C10-C11-C13-N14 -100°; hydrogen bond N4-H···N17 2.11 Å; hydrogen bond O12-H···N14 2.17 Å | 6.86